Computed conformers (isolated molecules, atoms numbered as in the SMILES, hydrogens last, ±0.1 kcal/mol):

O=C1OC[C@@H](CCl)[C@@H]1S:

conformer,shape,relative energy (kcal/mol)
1,C4-C5-C6-Cl7 -67°; C5-C8-S9-H16 -162°,0.00
2,C4-C5-C6-Cl7 61°; C5-C8-S9-H16 -152°,0.10
3,C4-C5-C6-Cl7 -61°; C5-C8-S9-H16 -151°,0.18
4,C4-C5-C6-Cl7 63°; C5-C8-S9-H16 76°,1.25
5,C4-C5-C6-Cl7 -61°; C5-C8-S9-H16 68°,1.78

N#CC[C@H]1CC[C@@H](C2CC2)CC1:

conformer,shape,relative energy (kcal/mol)
1,C2-C3-C4-C5 60°; C6-C7-C8-C9 -154°; C3 on C4 axial; C8 on C7 equatorial,0.00
2,C2-C3-C4-C5 59°; C6-C7-C8-C9 -27°; C3 on C4 axial; C8 on C7 equatorial,1.62
3,C2-C3-C4-C5 177°; C6-C7-C8-C9 -27°; C3 on C4 axial; C8 on C7 equatorial,1.70
4,C2-C3-C4-C5 -64°; C6-C7-C8-C9 -153°; C3 on C4 axial; C8 on C7 equatorial,1.96
5,C2-C3-C4-C5 -59°; C6-C7-C8-C9 -152°,4.68